Computed geometry (gas phase, Å, at the energy minimum)

O=C(CBr)c1ccc(F)cc1, C8H6BrFO:

17
C8H6BrFO
O 0.5413 2.0707 1.7316
C 0.1225 1.6717 0.6651
C -0.4062 2.6764 -0.3371
Br 0.8658 2.8870 -1.7916
C 0.0911 0.2224 0.3320
C 0.5503 -0.6790 1.2960
C 0.5300 -2.0426 1.0549
C 0.0445 -2.4870 -0.1644
F 0.0214 -3.8036 -0.4049
C -0.4166 -1.6252 -1.1427
C -0.3901 -0.2607 -0.8860
H -0.4911 3.6417 0.1457
H -1.3469 2.3754 -0.7866
H 0.9180 -0.2884 2.2335
H 0.8771 -2.7572 1.7856
H -0.7801 -2.0212 -2.0786
H -0.7311 0.4197 -1.6525

Rotational constants (GHz): 1.661, 0.384, 0.328

COC#CCC(=O)O, C5H6O3:

14
C5H6O3
C 1.2290 -2.4344 -1.3794
O -0.1532 -2.0830 -1.5672
C -0.4735 -0.9656 -0.9774
C -0.7716 0.0644 -0.4342
C -1.1384 1.2936 0.2535
C -0.2119 1.6294 1.3998
O 0.7623 1.0206 1.7418
O -0.6307 2.7554 2.0176
H 1.3591 -3.3958 -1.8624
H 1.4501 -2.5048 -0.3169
H 1.8656 -1.6842 -1.8431
H -2.1490 1.2323 0.6596
H -1.1362 2.1510 -0.4217
H -0.0016 2.9212 2.7302

Rotational constants (GHz): 6.017, 0.855, 0.759

C[S@@](=O)CSCc1ccc(C(F)(F)F)cc1, C10H11F3OS2:

27
C10H11F3OS2
C -1.5604 3.9575 1.6563
S -1.9554 2.3242 1.0416
O -1.8145 2.3850 -0.4359
C -0.4887 1.4585 1.6862
S 1.1114 2.0563 1.1461
C 1.1657 1.4578 -0.5769
C 0.9015 -0.0122 -0.6959
C 1.8473 -0.9439 -0.2643
C 1.5990 -2.3034 -0.3713
C 0.3919 -2.7418 -0.9103
C 0.0974 -4.2099 -0.9746
F -0.7177 -4.5157 -1.9891
F -0.5018 -4.6420 0.1465
F 1.2091 -4.9388 -1.1217
C -0.5612 -1.8262 -1.3366
C -0.3055 -0.4629 -1.2277
H -1.5816 3.9497 2.7451
H -2.3317 4.6190 1.2712
H -0.5810 4.2455 1.2799
H -0.5211 1.5333 2.7739
H -0.6230 0.4142 1.4028
H 0.4596 2.0320 -1.1676
H 2.1819 1.6962 -0.8905
H 2.7813 -0.5985 0.1593
H 2.3378 -3.0216 -0.0471
H -1.4951 -2.1728 -1.7548
H -1.0451 0.2603 -1.5446

Rotational constants (GHz): 0.953, 0.186, 0.172

O=CC=C=CCCF, C6H7FO:

15
C6H7FO
O -0.8103 -0.4347 4.0746
C -0.7443 -0.4569 2.8673
C -0.8056 0.7518 2.0273
C -0.7145 0.6493 0.7194
C -0.6090 0.4973 -0.5722
C 0.7016 0.5199 -1.3104
C 0.9744 -0.7907 -2.0135
F -0.0230 -1.0307 -2.9489
H -0.6345 -1.4048 2.3135
H -0.9305 1.7043 2.5258
H -1.5097 0.3394 -1.1542
H 0.6884 1.3183 -2.0537
H 1.5188 0.7208 -0.6177
H 1.9244 -0.7593 -2.5448
H 0.9738 -1.6242 -1.3122

Rotational constants (GHz): 5.934, 0.684, 0.657

CC(C)c1onc(S(=O)(=O)N/C=N\O)c1NC(=O)[C@@H](C)C(=O)S, C11H16N4O6S2:

39
C11H16N4O6S2
C 1.3312 -4.0762 0.7059
C 0.3293 -3.0472 0.1834
C -0.5364 -3.6290 -0.9348
C 1.0236 -1.8174 -0.2860
O 1.9282 -1.9427 -1.2742
N 2.4544 -0.6984 -1.5949
C 1.8693 0.1394 -0.7815
S 2.2411 1.8617 -0.8820
O 1.8863 2.3987 0.3860
O 3.5356 2.0084 -1.4412
N 1.1730 2.4362 -1.9669
C 1.4335 2.3595 -3.3306
N 0.5462 2.4924 -4.2368
O -0.7163 2.6813 -3.6417
C 0.9402 -0.5111 0.0810
N 0.1461 0.0431 1.0905
C -0.7056 1.0687 0.8392
O -0.9500 1.4704 -0.2828
C -1.3130 1.7317 2.0813
C -2.3211 2.7939 1.6837
C -1.8190 0.6718 3.0492
O -1.0738 -0.1029 3.6036
S -3.5755 0.6319 3.2884
H 0.8023 -4.9492 1.0848
H 1.9953 -4.3988 -0.0948
H 1.9402 -3.6662 1.5100
H -0.3186 -2.7287 1.0031
H -1.2623 -2.9000 -1.2910
H 0.0850 -3.9333 -1.7761
H -1.0730 -4.5037 -0.5709
H 0.2014 2.3903 -1.6675
H 2.4578 2.2121 -3.6325
H -1.2922 2.7632 -4.4037
H 0.2983 -0.2172 2.0537
H -0.4656 2.1923 2.5980
H -2.7093 3.3012 2.5646
H -1.8380 3.5248 1.0420
H -3.1486 2.3642 1.1227
H -3.4999 -0.4151 4.1186

Rotational constants (GHz): 0.255, 0.172, 0.128

CO[C@@H](C(C)C)[C@H](C)OC(=O)c1nnc(/C(F)=N/OC=O)s1, C12H16FN3O5S:

38
C12H16FN3O5S
C 0.6890 -1.1605 -2.4762
O -0.4085 -0.2664 -2.5326
C -0.0637 1.0887 -2.3003
C -0.6219 1.9500 -3.4351
C 0.0065 1.5218 -4.7559
C -2.1431 1.8772 -3.5144
C -0.5802 1.4859 -0.9267
C -0.3341 2.9286 -0.5459
O 0.1517 0.6262 -0.0100
C -0.4573 0.3161 1.1189
O -1.5262 0.7235 1.5027
C 0.3413 -0.6461 1.9286
N 1.4594 -1.2007 1.5496
N 1.9525 -2.0461 2.4931
C 1.1808 -2.0927 3.5481
C 1.5019 -2.9302 4.7012
F 2.6117 -3.6265 4.6174
N 0.7150 -2.9418 5.6992
O 1.1957 -3.7955 6.6920
C 0.3611 -3.8264 7.7796
O -0.6535 -3.2274 7.9126
S -0.2211 -1.1101 3.4831
H 1.1609 -1.1553 -1.4926
H 0.2939 -2.1515 -2.6829
H 1.4345 -0.9104 -3.2361
H 1.0280 1.1937 -2.2888
H -0.3238 2.9827 -3.2361
H -0.3445 2.1552 -5.5698
H -0.2630 0.4915 -4.9852
H 1.0943 1.5916 -4.7187
H -2.6244 2.2873 -2.6264
H -2.5023 2.4413 -4.3744
H -2.4633 0.8422 -3.6275
H -1.6339 1.2289 -0.8395
H -0.6126 3.0911 0.4929
H 0.7169 3.1854 -0.6768
H -0.9362 3.5912 -1.1642
H 0.8181 -4.5125 8.4972

Rotational constants (GHz): 0.786, 0.087, 0.081